**Proton affinities (computed, isolated molecules, 298.15 K, machine-learned potential, ±0.02 eV)**

CS(=O)(=O)c1cccnc1[N+](=O)[O-]

| ion formed | atom | proton affinity (eV) |
| --- | --- | --- |
| CS(=O)(=O)c1ccc[nH+]c1[N+](=O)[O-] | N | 8.711 |
| CS(=O)(=[OH+])c1cccnc1[N+](=O)[O-] | O | 8.234 |

CC(=O)CSCC#N

| ion formed | atom | proton affinity (eV) |
| --- | --- | --- |
| CC(=[OH+])CSCC#N | O | 8.623 |
| CC(=O)CSCC#[NH+] | N | 8.307 |
| CC(=O)C[SH+]CC#N | S | 8.170 |

CC(=O)NCC(=O)OO

| ion formed | atom | proton affinity (eV) |
| --- | --- | --- |
| CC(=[OH+])NCC(=O)OO | O | 9.052 |

OCC1OC1C(F)F

| ion formed | atom | proton affinity (eV) |
| --- | --- | --- |
| OCC1[OH+]C1C(F)F | O | 8.152 |
| [OH2+]CC1OC1C(F)F | O | 8.020 |

CC(=O)OC(O)CC=O

| ion formed | atom | proton affinity (eV) |
| --- | --- | --- |
| CC(=[OH+])OC(O)CC=O | O | 8.735 |
| CC(=O)OC([OH2+])CC=O | O | 8.611 |
| CC(=O)OC(O)CC=[OH+] | O | 8.606 |
| CC(=O)[OH+]C(O)CC=O | O | 8.069 |

CC(=O)OCC(C)C(F)(F)F

| ion formed | atom | proton affinity (eV) |
| --- | --- | --- |
| CC(=[OH+])OCC(C)C(F)(F)F | O | 8.530 |
| CC(=O)[OH+]CC(C)C(F)(F)F | O | 7.806 |

C=CC1CCCCC1CN

| ion formed | atom | proton affinity (eV) |
| --- | --- | --- |
| C=CC1CCCCC1C[NH3+] | N | 9.863 |